Conformers, computed (isolated molecules, atoms numbered as in the SMILES, hydrogens last, ±0.1 kcal/mol)

CC(C)(C)CC#COC(F)(F)F

conformer: shape, relative energy (kcal/mol)
1: C1-C2-C5-C6 -62°; C7-O8-C9-F10 61°, 0.00
2: C1-C2-C5-C6 59°; C7-O8-C9-F10 60°, 0.04
3: C1-C2-C5-C6 61°; C7-O8-C9-F10 61°, 0.07
4: C1-C2-C5-C6 -61°; C7-O8-C9-F10 61°, 0.30

O=C(Cc1ccc(F)cc1)NO

1: O1-C2-C3-C4 172°; C2-C3-C4-C5 91°; O1-C2-N11-O12 -10°; C2-N11-O12-H20 5°; hydrogen bond O12-H···O1 1.94 Å, 0.00
2: O1-C2-C3-C4 -78°; C2-C3-C4-C5 58°; O1-C2-N11-O12 12°; C2-N11-O12-H20 -4°; hydrogen bond O12-H···O1 1.95 Å, 0.86
3: O1-C2-C3-C4 -64°; C2-C3-C4-C5 -111°; O1-C2-N11-O12 -11°; C2-N11-O12-H20 5°; hydrogen bond O12-H···O1 1.95 Å, 1.14
4: O1-C2-C3-C4 69°; C2-C3-C4-C5 121°; O1-C2-N11-O12 10°; C2-N11-O12-H20 -5°; hydrogen bond O12-H···O1 1.95 Å, 1.16

FC/C=C\c1cccc(C2CC2)c1

1: F1-C2-C3-C4 94°; C3-C4-C5-C6 143°; C8-C9-C10-C11 -149°, 0.00
2: F1-C2-C3-C4 144°; C3-C4-C5-C6 -144°; C8-C9-C10-C11 -32°, 0.56
3: F1-C2-C3-C4 96°; C3-C4-C5-C6 -38°; C8-C9-C10-C11 -147°, 0.59
4: F1-C2-C3-C4 95°; C3-C4-C5-C6 143°; C8-C9-C10-C11 -70°, 1.29
5: F1-C2-C3-C4 144°; C3-C4-C5-C6 -145°; C8-C9-C10-C11 134°, 1.39

CC(C)c1cnc(P(C)C)c(Cl)n1

1: C1-C2-C4-C5 -119°; N6-C7-P8-C9 7°, 0.00
2: C1-C2-C4-C5 59°; N6-C7-P8-C9 -107°, 1.25
3: C1-C2-C4-C5 -119°; N6-C7-P8-C9 -51°, 1.61
4: C1-C2-C4-C5 62°; N6-C7-P8-C9 -48°, 2.76
5: C1-C2-C4-C5 -118°; N6-C7-P8-C9 128°, 4.62

C=C[C@@H](O/C=C\CF)S(C)(=O)=O

1: C1-C2-C3-O4 1°; C2-C3-O4-C5 -160°; C3-O4-C5-C6 -171°; C5-C6-C7-F8 111°; C2-C3-S9-C10 -69°, 0.00
2: C1-C2-C3-O4 0°; C2-C3-O4-C5 -87°; C3-O4-C5-C6 166°; C5-C6-C7-F8 -107°; C2-C3-S9-C10 -67°, 1.29
3: C1-C2-C3-O4 15°; C2-C3-O4-C5 63°; C3-O4-C5-C6 161°; C5-C6-C7-F8 -86°; C2-C3-S9-C10 -177°, 1.76
4: C1-C2-C3-O4 -5°; C2-C3-O4-C5 -90°; C3-O4-C5-C6 -162°; C5-C6-C7-F8 101°; C2-C3-S9-C10 178°, 2.44
5: C1-C2-C3-O4 131°; C2-C3-O4-C5 -76°; C3-O4-C5-C6 -170°; C5-C6-C7-F8 105°; C2-C3-S9-C10 -172°, 2.60

N#CCCC[C@@H](Cl)c1ccc(F)cc1

1: C2-C3-C4-C5 51°; C3-C4-C5-C6 51°; C4-C5-C6-Cl7 56°; C5-C6-C8-C9 104°, 0.00
2: C2-C3-C4-C5 -61°; C3-C4-C5-C6 179°; C4-C5-C6-Cl7 63°; C5-C6-C8-C9 114°, 0.62
3: C2-C3-C4-C5 -62°; C3-C4-C5-C6 179°; C4-C5-C6-Cl7 175°; C5-C6-C8-C9 124°, 0.76
4: C2-C3-C4-C5 70°; C3-C4-C5-C6 -77°; C4-C5-C6-Cl7 178°; C5-C6-C8-C9 119°, 0.78
5: C2-C3-C4-C5 63°; C3-C4-C5-C6 -178°; C4-C5-C6-Cl7 178°; C5-C6-C8-C9 119°, 0.91